# Reaction thermochemistry (computed, isolated molecules, 298.15 K, machine-learned potential, ±0.7 kcal/mol)

reaction: reaction enthalpy (kcal/mol)
CC(=O)CC(C)=CS(C)(=O)=O + [H][H] → CC(=CS(C)(=O)=O)CC(C)O: -14.0
CC(=O)CC(C)=CS(C)(=O)=O + Cl → CC(=O)CC(C)C(Cl)S(C)(=O)=O: -10.8
CC(=O)CC(C)=CS(C)(=O)=O + O → CC(=O)CC(C)(O)CS(C)(=O)=O: -15.6
CC(=O)CC(C)=CS(C)(=O)=O + C#N → CC(=CS(C)(=O)=O)CC(C)(O)C#N: -10.1
CC(=O)CC=C(C)C(=O)O + CN → CNC(=O)C(C)=CCC(C)=O + O: -7.7
CC(=O)CC=C(C)C(=O)O + [H][H] → CC(=CCC(C)O)C(=O)O: -14.6
CC(=O)CC=C(C)C(=O)O + ClCl → CC(=O)CC=C(CCl)C(=O)O + Cl: -26.3
CC(=O)CC=C(C)C(=O)O + BrBr → CC(=O)CC(Br)C(C)(Br)C(=O)O: -24.4
CC(=O)CC=C(C)C(C)=O + ClCl → CC(=O)C(C)=CCC(=O)CCl + Cl: -24.7
CC(=O)CC=C(C)C(C)=O + [H][H] → CC(=O)CCC(C)C(C)=O: -27.1
CC(=O)CC=C(C)C(C)=O + C=CC=C → CC(=O)CC1CC=CCC1(C)C(C)=O: -37.1
CC(=O)CC=C(C)C(C)=O + O → CC(=O)CCC(C)(O)C(C)=O: -12.0
CC(=O)CC=C(C)CC(C)=O + ClCl → CC(=O)CC=C(C)CC(=O)CCl + Cl: -25.2
CC(=O)CC=C(C)CC(C)=O + CO → COC(C)(O)CC(C)=CCC(C)=O: -7.1
CC(=O)CC=C(C)CC(C)=O + C → CC=O + CCC(C)=CCC(C)=O: 12.1
CC(=O)CC=C(C)CC(C)=O + Br → CC(=O)CCC(C)(Br)CC(C)=O: -16.3
CC(=O)CC=C(C)[SiH3] + [H][H] → CC([SiH3])=CCC(C)O: -15.4
CC(=O)CC=C(C)[SiH3] + [H][H] → CC(=O)CCC(C)[SiH3]: -27.1
CC(=O)CC=C(C)[SiH3] + ClCl → CC(=O)C(Cl)C=C(C)[SiH3] + Cl: -27.9
CC(=O)CC=C(C)[SiH3] + Cl → CC(=O)CCC(C)([SiH3])Cl: -15.4
CC(=O)CC=C(C)c1ccc(Cl)cc1 + NO → CC(=CCC(C)=NO)c1ccc(Cl)cc1 + O: -10.1
CC(=O)CC=C(C)c1ccc(Cl)cc1 + ClCl → CC(=CCC(=O)CCl)c1ccc(Cl)cc1 + Cl: -24.7
CC(=O)CC=C(C)c1ccc(Cl)cc1 + ClCl → CC(=O)CC=C(C)c1ccc(Cl)cc1Cl + Cl: -27.0
CC(=O)CC=C(C)c1ccc(Cl)cc1 + ClCl → CC(=O)CC=C(CCl)c1ccc(Cl)cc1 + Cl: -27.1